Effects of one substituent, computed (isolated molecules, 298.15 K, ±2 kJ/mol)

Deprotonation enthalpy:

substituent  molecule               product                   deprotonation enthalpy (kJ/mol)
phenyl       O=CC1CCN(c2ccccc2)CC1  O=C[C-]1CCN(c2ccccc2)CC1  1482
bromo        O=CC1CCN(Br)CC1        O=C[C-]1CCN(Br)CC1        1482
ethynyl      C#CN1CCC(C=O)CC1       C#CN1CC[C-](C=O)CC1       1491
methylthio   CSN1CCC(C=O)CC1        CSN1CC[C-](C=O)CC1        1499
aminomethyl  NCN1CCC(C=O)CC1        NCN1CC[C-](C=O)CC1        1507
ethyl        CCN1CCC(C=O)CC1        CCN1CC[C-](C=O)CC1        1515
tert-butyl   CC(C)(C)N1CCC(C=O)CC1  CC(C)(C)N1CC[C-](C=O)CC1  1516
isopropyl    CC(C)N1CCC(C=O)CC1     CC(C)N1CC[C-](C=O)CC1     1516

Hydrogenation of the C=O bond with [H][H]:

substituent  molecule                                  product                                  reaction enthalpy (kJ/mol)
nitro        O=C(C[N+](=O)[O-])c1cccc([N+](=O)[O-])c1  O=[N+]([O-])CC(O)c1cccc([N+](=O)[O-])c1  -81
fluoro       O=C(CF)c1cccc([N+](=O)[O-])c1             O=[N+]([O-])c1cccc(C(O)CF)c1             -78
mercapto     O=C(CS)c1cccc([N+](=O)[O-])c1             O=[N+]([O-])c1cccc(C(O)CS)c1             -67
cyclopropyl  O=C(CC1CC1)c1cccc([N+](=O)[O-])c1         O=[N+]([O-])c1cccc(C(O)CC2CC2)c1         -60
hydroxy      O=C(CO)c1cccc([N+](=O)[O-])c1             O=[N+]([O-])c1cccc(C(O)CO)c1             -58
isopropyl    CC(C)CC(=O)c1cccc([N+](=O)[O-])c1         CC(C)CC(O)c1cccc([N+](=O)[O-])c1         -54
H            CC(=O)c1cccc([N+](=O)[O-])c1              CC(O)c1cccc([N+](=O)[O-])c1              -54
tert-butyl   CC(C)(C)CC(=O)c1cccc([N+](=O)[O-])c1      CC(C)(C)CC(O)c1cccc([N+](=O)[O-])c1      -52

Oxime formation with NO:

substituent  molecule               product                     reaction enthalpy (kJ/mol)
chloro       O=C(CBr)C(O)Cl         ON=C(CBr)C(O)Cl + O         -47
benzyl       O=C(CBr)C(O)Cc1ccccc1  ON=C(CBr)C(O)Cc1ccccc1 + O  -46
aminomethyl  NCC(O)C(=O)CBr         NCC(O)C(CBr)=NO + O         -45
H            O=C(CO)CBr             OCC(CBr)=NO + O             -44
2-thienyl    O=C(CBr)C(O)c1cccs1    ON=C(CBr)C(O)c1cccs1 + O    -43
methylthio   CSC(O)C(=O)CBr         CSC(O)C(CBr)=NO + O         -42